A distorted molecule: computed positions (Å) and forces (eV/Å, ±0.009); atoms in the order of the SMILES, hydrogens last

CN(C)[C@@H]1N[C@H]1C(F)F:

Energy above the relaxed shape: 2.587 eV

C1: at (2.018, -0.844, 0.844); force (-1.899, -5.247, -1.151)
N2: at (0.903, -0.054, 0.822); force (-4.495, 3.873, -4.314)
C3: at (-0.099, -0.080, 1.858); force (6.918, -5.911, 3.719)
C4: at (0.115, -0.205, -0.520); force (-1.147, -7.719, 8.286)
N5: at (0.411, 0.371, -1.633); force (6.869, 2.984, -6.136)
C6: at (-0.690, 0.849, -0.969); force (-2.103, 3.020, 1.674)
C7: at (-1.926, 0.685, -1.671); force (-1.238, -0.341, -2.091)
F8: at (-3.004, 0.652, -0.863); force (-0.081, 0.314, 0.129)
F9: at (-2.071, 1.739, -2.569); force (-0.221, -0.437, 0.746)
H10: at (2.569, -0.734, 1.703); force (1.752, 0.619, 1.667)
H11: at (2.523, -0.887, -0.113); force (0.536, 0.666, 0.149)
H12: at (1.597, -1.956, 0.907); force (1.078, 1.114, 0.095)
H13: at (0.603, 0.002, 2.821); force (-1.920, 0.433, -1.437)
H14: at (-0.520, -1.116, 2.063); force (0.119, 0.693, -0.708)
H15: at (-0.824, 0.564, 1.829); force (-3.620, 3.968, -0.500)
H16: at (-0.359, -1.286, -0.593); force (1.101, 1.677, 0.267)
H17: at (1.287, 0.947, -1.440); force (-1.601, -0.592, -0.978)
H18: at (-0.616, 1.754, -0.434); force (0.123, 0.996, 0.571)
H19: at (-1.910, -0.215, -2.282); force (-0.170, -0.110, 0.014)